Calculated conformers of COC(=O)[C@H]1OCC[C@H]1F (gas phase, atoms numbered as in the SMILES, hydrogens last, ±0.1 kcal/mol)

conformer: shape | ΔE (kcal/mol)
1: C1-O2-C3-O4 -4°; O2-C3-C5-O6 163° | 0.00
2: C1-O2-C3-O4 2°; O2-C3-C5-O6 -23° | 0.30
3: C1-O2-C3-O4 -3°; O2-C3-C5-O6 145° | 1.18
4: C1-O2-C3-O4 0°; O2-C3-C5-O6 -45° | 2.34
5: C1-O2-C3-O4 169°; O2-C3-C5-O6 -26° | 8.16